## Conformers of O=CN1CCC[C@H]2N[C@H](CO)NC[C@@]21/C=N\O, computed (gas phase, atoms numbered as in the SMILES, hydrogens last, from a machine-learned potential, ±0.1 kcal/mol)

conformer,shape,relative energy (kcal/mol)
1,O1-C2-N3-C4 7°; N8-C9-C10-O11 -179°; C9-C10-O11-H30 37°; C13-C14-C15-N16 -68°; C15-N16-O17-H35 -177°; C6 on C7 equatorial; C10 on C9 axial; C15 on C14 axial; N3 on C14 equatorial; hydrogen bond O11-H···N12 2.16 Å,0.00
2,O1-C2-N3-C4 -161°; N8-C9-C10-O11 -178°; C9-C10-O11-H30 36°; C13-C14-C15-N16 111°; C15-N16-O17-H35 179°; C6 on C7 equatorial; C10 on C9 axial; C15 on C14 axial; N3 on C14 equatorial; hydrogen bond N8-H···O17 2.04 Å; hydrogen bond O11-H···N12 2.15 Å,3.02
3,O1-C2-N3-C4 6°; N8-C9-C10-O11 -66°; C9-C10-O11-H30 -178°; C13-C14-C15-N16 -69°; C15-N16-O17-H35 -178°; C6 on C7 equatorial; C10 on C9 axial; C15 on C14 axial; N3 on C14 equatorial,3.80
4,O1-C2-N3-C4 -173°; N8-C9-C10-O11 -177°; C9-C10-O11-H30 35°; C13-C14-C15-N16 -27°; C15-N16-O17-H35 -44°; C6 on C7 equatorial; C10 on C9 axial; C15 on C14 axial; N3 on C14 equatorial; hydrogen bond O11-H···N12 2.13 Å; hydrogen bond O17-H···O1 1.74 Å,4.10
5,O1-C2-N3-C4 -170°; N8-C9-C10-O11 48°; C9-C10-O11-H30 -33°; C13-C14-C15-N16 91°; C15-N16-O17-H35 179°; C6 on C7 equatorial; C10 on C9 axial; C15 on C14 axial; N3 on C14 equatorial; hydrogen bond N8-H···O17 2.00 Å; hydrogen bond O11-H···N8 2.11 Å,4.61